**Electron affinities of radicals (calculated, gas phase, 298.15 K, machine-learned potential, ±0.03 eV)**

radical	anion	electron affinity (eV)
C[Si](C)(C)C[Si](C)(C)N([NH])c1ccc(S(=O)(=O)NC2CC2)[nH]1	C[Si](C)(C)C[Si](C)(C)N([NH-])c1ccc(S(=O)(=O)NC2CC2)[nH]1	1.556
[CH2]C(=O)CC(=O)OCCl	[CH2-]C(=O)CC(=O)OCCl	2.444
C[Si](C)(C)C[Si](C)(C)N(N)C1=CC=C(S(=O)(=O)NC2CC2)[N]1	C[Si](C)(C)C[Si](C)(C)N(N)c1ccc(S(=O)(=O)NC2CC2)[n-]1	2.737
C[Si](C)(C)C[Si](C)(C)N(N)c1ccc(S(=O)(=O)[N]C2CC2)[nH]1	C[Si](C)(C)C[Si](C)(C)N(N)c1ccc(S(=O)(=O)[N-]C2CC2)[nH]1	2.886
CC(=O)[CH]C(=O)OCCl	CC(=O)[CH-]C(=O)OCCl	3.168